**Calculated isomers of C12H16N2 (gas phase, 298.15 K, machine-learned potential, ±1 kJ/mol)**

isomer: enthalpy above the lowest of these (kJ/mol)
- Nc1ccc([C@@H]2C=CCC[C@H]2N)cc1: 0.0
- Nc1ccc([C@@H]2C=CCC[C@@H]2N)cc1: 4.6